**Conformers (calculated, isolated molecules, atoms numbered as in the SMILES, hydrogens last, ±0.4 kJ/mol)**

C[Si](C)(C)c1ccc2nnccc2c1

conformer	shape	relative energy (kJ/mol)
1	C1-Si2-C5-C6 180°	0.00
2	C1-Si2-C5-C6 0°	2.09

C[Si](C)(C)c1cccc(C(=O)Nc2ncno2)c1

conformer	shape	relative energy (kJ/mol)
1	C1-Si2-C5-C6 117°; C8-C9-C10-O11 156°; C9-C10-N12-C13 -180°; C10-N12-C13-N14 169°	0.00
2	C1-Si2-C5-C6 -8°; C8-C9-C10-O11 -23°; C9-C10-N12-C13 -180°; C10-N12-C13-N14 168°	0.04
3	C1-Si2-C5-C6 -11°; C8-C9-C10-O11 -34°; C9-C10-N12-C13 -31°; C10-N12-C13-N14 174°	4.03
4	C1-Si2-C5-C6 -61°; C8-C9-C10-O11 -155°; C9-C10-N12-C13 180°; C10-N12-C13-N14 13°	5.92
5	C1-Si2-C5-C6 -174°; C8-C9-C10-O11 -140°; C9-C10-N12-C13 35°; C10-N12-C13-N14 177°	6.40

C[Si](C)(C)c1cccc(C(N)=O)c1C(F)(F)F

conformer	shape	relative energy (kJ/mol)
1	C1-Si2-C5-C6 -131°; C8-C9-C10-N11 121°; C9-C10-N11-H30 16°; C9-C13-C14-F15 88°	0.00
2	C1-Si2-C5-C6 -16°; C8-C9-C10-N11 -61°; C9-C10-N11-H30 -21°; C9-C13-C14-F15 -31°	2.32

C[Si](C)(C)c1cccc(C(N)=O)c1S(=O)(=O)N[C@H]1C[C@H]2CCN[C@H]21

conformer	shape	relative energy (kJ/mol)
1	C1-Si2-C5-C6 -5°; C8-C9-C10-N11 -67°; C9-C10-N11-H37 -23°; C9-C13-S14-O15 -41°; C13-S14-N17-C18 70°; hydrogen bond N17-H···O12 2.04 Å	0.00
2	C1-Si2-C5-C6 4°; C8-C9-C10-N11 66°; C9-C10-N11-H37 173°; C9-C13-S14-O15 42°; C13-S14-N17-C18 -64°; hydrogen bond N17-H···O12 1.97 Å	2.10
3	C1-Si2-C5-C6 16°; C8-C9-C10-N11 -128°; C9-C10-N11-H37 -178°; C9-C13-S14-O15 -75°; C13-S14-N17-C18 59°; hydrogen bond N11-H···O15 2.06 Å; hydrogen bond N17-H···N23 2.06 Å; hydrogen bond N23-H···O12 2.26 Å	4.30
4	C1-Si2-C5-C6 -100°; C8-C9-C10-N11 86°; C9-C10-N11-H37 171°; C9-C13-S14-O15 18°; C13-S14-N17-C18 64°	8.00
5	C1-Si2-C5-C6 -115°; C8-C9-C10-N11 -67°; C9-C10-N11-H37 -171°; C9-C13-S14-O15 -174°; C13-S14-N17-C18 74°; hydrogen bond N17-H···O12 2.02 Å	9.79

C[Si](C)(C)c1cccc(C(N)=O)c1S(=O)(=O)N[C@H]1C[C@@H]2CCN[C@@H]21

conformer	shape	relative energy (kJ/mol)
1	C1-Si2-C5-C6 110°; C8-C9-C10-N11 -68°; C9-C10-N11-H37 -172°; C9-C13-S14-O15 -44°; C13-S14-N17-C18 60°; hydrogen bond N17-H···O12 2.01 Å	0.00
2	C1-Si2-C5-C6 -3°; C8-C9-C10-N11 -65°; C9-C10-N11-H37 -24°; C9-C13-S14-O15 -175°; C13-S14-N17-C18 68°; hydrogen bond N17-H···O12 1.94 Å	3.47
3	C1-Si2-C5-C6 -112°; C8-C9-C10-N11 65°; C9-C10-N11-H37 172°; C9-C13-S14-O15 178°; C13-S14-N17-C18 -72°; hydrogen bond N17-H···O12 1.91 Å	4.46
4	C1-Si2-C5-C6 103°; C8-C9-C10-N11 119°; C9-C10-N11-H37 176°; C9-C13-S14-O15 -155°; C13-S14-N17-C18 -75°; hydrogen bond N11-H···O16 2.17 Å	11.58

C[Si](C)(C)c1cccc(/C=N\O)c1

conformer	shape	relative energy (kJ/mol)
1	C1-Si2-C5-C6 -127°; C8-C9-C10-N11 179°; C10-N11-O12-H27 -180°	0.00
2	C1-Si2-C5-C6 3°; C8-C9-C10-N11 1°; C10-N11-O12-H27 -180°	0.14
3	C1-Si2-C5-C6 164°; C8-C9-C10-N11 0°; C10-N11-O12-H27 -180°	0.28
4	C1-Si2-C5-C6 -101°; C8-C9-C10-N11 2°; C10-N11-O12-H27 180°	0.48